## Conformers, computed (isolated molecules, atoms numbered as in the SMILES, hydrogens last, machine-learned potential, ±0.1 kcal/mol)

### O=C1OC[C@@H](F)[C@@H]1c1ccc(Cl)cc1

conformer: shape | relative energy (kcal/mol)
1: C5-C7-C8-C9 85° | 0.00
2: C5-C7-C8-C9 84° | 0.80
3: C5-C7-C8-C9 163° | 0.98
4: C5-C7-C8-C9 20° | 1.26

### O=C1OC[C@@H](F)[C@H]1c1ccc(Cl)cc1

1: C5-C7-C8-C9 76° | 0.00
2: C5-C7-C8-C9 169° | 1.16
3: C5-C7-C8-C9 96° | 2.03

### O=C1OC[C@@H](F)[C@@H]1c1ccccc1

1: C5-C7-C8-C9 84° | 0.00
2: C5-C7-C8-C9 164° | 1.04
3: C5-C7-C8-C9 85° | 1.11

### O=C1OC[C@@H](F)[C@@H]1c1ccco1

1: C5-C7-C8-C9 128° | 0.00
2: C5-C7-C8-C9 -125° | 1.53

### O=C1OC[C@@H](O)[C@H]1CCO

1: C4-C5-O6-H14 -177°; C5-C7-C8-C9 -66°; C7-C8-C9-O10 67°; C8-C9-O10-H20 175°; hydrogen bond O6-H···O10 1.99 Å | 0.00
2: C4-C5-O6-H14 79°; C5-C7-C8-C9 53°; C7-C8-C9-O10 36°; C8-C9-O10-H20 54°; hydrogen bond O6-H···O10 1.90 Å; hydrogen bond O10-H···O1 2.22 Å | 0.84
3: C4-C5-O6-H14 164°; C5-C7-C8-C9 59°; C7-C8-C9-O10 -82°; C8-C9-O10-H20 -179°; hydrogen bond O6-H···O10 1.79 Å | 1.17
4: C4-C5-O6-H14 86°; C5-C7-C8-C9 96°; C7-C8-C9-O10 -47°; C8-C9-O10-H20 116°; hydrogen bond O6-H···O10 1.83 Å | 1.42
5: C4-C5-O6-H14 59°; C5-C7-C8-C9 70°; C7-C8-C9-O10 -68°; C8-C9-O10-H20 -179°; hydrogen bond O6-H···O10 1.89 Å | 2.17

### O=C1OC[C@@H](O)[C@@H]1F

1: C4-C5-O6-H12 -171° | 0.00
2: C4-C5-O6-H12 178° | 1.09
3: C4-C5-O6-H12 -89° | 1.17
4: C4-C5-O6-H12 62° | 2.06